**Conformers (computed, gas phase, atoms numbered as in the SMILES, hydrogens last, ±0.4 kJ/mol)**

C[P@@](CC(F)(F)F)[C@@]1(N)CN[C@@](F)(Cl)[C@H]1N

{"conformer": "1", "shape": "C1-P2-C3-C4 -180°; P2-C3-C4-F5 175°; C1-P2-C8-N9 -67°; P2-C8-N9-H22 -84°; C12-C15-N16-H28 174°", "relative_energy_kj_per_mol": 0.0}
{"conformer": "2", "shape": "C1-P2-C3-C4 -92°; P2-C3-C4-F5 -64°; C1-P2-C8-N9 -64°; P2-C8-N9-H22 170°; C12-C15-N16-H28 -70°", "relative_energy_kj_per_mol": 1.9}
{"conformer": "3", "shape": "C1-P2-C3-C4 -97°; P2-C3-C4-F5 -64°; C1-P2-C8-N9 -160°; P2-C8-N9-H22 -176°; C12-C15-N16-H28 -55°", "relative_energy_kj_per_mol": 8.8}
{"conformer": "4", "shape": "C1-P2-C3-C4 49°; P2-C3-C4-F5 -51°; C1-P2-C8-N9 -160°; P2-C8-N9-H22 -59°; C12-C15-N16-H28 -78°", "relative_energy_kj_per_mol": 11.8}
{"conformer": "5", "shape": "C1-P2-C3-C4 172°; P2-C3-C4-F5 42°; C1-P2-C8-N9 70°; P2-C8-N9-H22 -179°; C12-C15-N16-H28 -69°", "relative_energy_kj_per_mol": 12.0}

C[P@@](CC(F)(F)F)[C@@]1(N)CN[C@](F)(Cl)[C@@H]1N

{"conformer": "1", "shape": "C1-P2-C3-C4 -93°; P2-C3-C4-F5 176°; C1-P2-C8-N9 -50°; P2-C8-N9-H22 171°; C12-C15-N16-H28 -44°", "relative_energy_kj_per_mol": 0.0}
{"conformer": "2", "shape": "C1-P2-C3-C4 -94°; P2-C3-C4-F5 177°; C1-P2-C8-N9 -168°; P2-C8-N9-H22 179°; C12-C15-N16-H28 -43°", "relative_energy_kj_per_mol": 2.1}
{"conformer": "3", "shape": "C1-P2-C3-C4 -97°; P2-C3-C4-F5 57°; C1-P2-C8-N9 73°; P2-C8-N9-H22 -65°; C12-C15-N16-H28 -53°", "relative_energy_kj_per_mol": 3.3}
{"conformer": "4", "shape": "C1-P2-C3-C4 -92°; P2-C3-C4-F5 57°; C1-P2-C8-N9 -57°; P2-C8-N9-H22 -74°; C12-C15-N16-H28 -40°", "relative_energy_kj_per_mol": 3.8}
{"conformer": "5", "shape": "C1-P2-C3-C4 -99°; P2-C3-C4-F5 -65°; C1-P2-C8-N9 74°; P2-C8-N9-H22 54°; C12-C15-N16-H28 -66°", "relative_energy_kj_per_mol": 14.2}

C[P@@](CC(F)(F)F)[C@@]1(N)CN[C@](F)(Cl)[C@H]1N

{"conformer": "1", "shape": "C1-P2-C3-C4 -89°; P2-C3-C4-F5 58°; C1-P2-C8-N9 -58°; P2-C8-N9-H22 -76°; C12-C15-N16-H28 50°", "relative_energy_kj_per_mol": 0.0}
{"conformer": "2", "shape": "C1-P2-C3-C4 174°; P2-C3-C4-F5 -69°; C1-P2-C8-N9 -63°; P2-C8-N9-H22 164°; C12-C15-N16-H28 45°", "relative_energy_kj_per_mol": 6.4}
{"conformer": "3", "shape": "C1-P2-C3-C4 -92°; P2-C3-C4-F5 177°; C1-P2-C8-N9 -173°; P2-C8-N9-H22 -63°; C12-C15-N16-H28 -86°", "relative_energy_kj_per_mol": 8.6}
{"conformer": "4", "shape": "C1-P2-C3-C4 61°; P2-C3-C4-F5 70°; C1-P2-C8-N9 -44°; P2-C8-N9-H22 -78°; C12-C15-N16-H28 -74°", "relative_energy_kj_per_mol": 11.4}
{"conformer": "5", "shape": "C1-P2-C3-C4 -91°; P2-C3-C4-F5 -64°; C1-P2-C8-N9 -169°; P2-C8-N9-H22 178°; C12-C15-N16-H28 56°", "relative_energy_kj_per_mol": 14.9}

C[P@@](CC(F)(F)F)[C@]1(N)CN[C@@](F)(Cl)[C@@H]1N

{"conformer": "1", "shape": "C1-P2-C3-C4 -102°; P2-C3-C4-F5 175°; C1-P2-C8-N9 -171°; P2-C8-N9-H22 -38°; C12-C15-N16-H28 -43°", "relative_energy_kj_per_mol": 0.0}
{"conformer": "2", "shape": "C1-P2-C3-C4 -85°; P2-C3-C4-F5 57°; C1-P2-C8-N9 66°; P2-C8-N9-H22 65°; C12-C15-N16-H28 65°", "relative_energy_kj_per_mol": 0.1}
{"conformer": "3", "shape": "C1-P2-C3-C4 -69°; P2-C3-C4-F5 67°; C1-P2-C8-N9 -28°; P2-C8-N9-H22 -54°; C12-C15-N16-H28 -40°", "relative_energy_kj_per_mol": 0.9}
{"conformer": "4", "shape": "C1-P2-C3-C4 -134°; P2-C3-C4-F5 62°; C1-P2-C8-N9 68°; P2-C8-N9-H22 65°; C12-C15-N16-H28 68°", "relative_energy_kj_per_mol": 2.0}
{"conformer": "5", "shape": "C1-P2-C3-C4 -87°; P2-C3-C4-F5 176°; C1-P2-C8-N9 -167°; P2-C8-N9-H22 -53°; C12-C15-N16-H28 -36°", "relative_energy_kj_per_mol": 2.1}

O=[N+]([O-])c1ccc(-c2ccc(CO)s2)cc1

{"conformer": "1", "shape": "O1-N2-C4-C5 2°; C6-C7-C8-C9 -156°; C10-C11-C12-O13 123°; C11-C12-O13-H23 -54°", "relative_energy_kj_per_mol": 0.0}
{"conformer": "2", "shape": "O1-N2-C4-C5 179°; C6-C7-C8-C9 25°; C10-C11-C12-O13 127°; C11-C12-O13-H23 171°", "relative_energy_kj_per_mol": 4.7}
{"conformer": "3", "shape": "O1-N2-C4-C5 0°; C6-C7-C8-C9 23°; C10-C11-C12-O13 9°; C11-C12-O13-H23 -174°", "relative_energy_kj_per_mol": 7.1}

C#C[C@@](O)(CNC(C)=O)OC

{"conformer": "1", "shape": "C2-C3-O4-H13 144°; C2-C3-C5-N6 166°; C3-C5-N6-C7 74°; C5-N6-C7-C8 -180°; C2-C3-O10-C11 62°; hydrogen bond O4-H···O9 1.80 Å", "relative_energy_kj_per_mol": 0.0}
{"conformer": "2", "shape": "C2-C3-O4-H13 143°; C2-C3-C5-N6 -66°; C3-C5-N6-C7 -83°; C5-N6-C7-C8 -177°; C2-C3-O10-C11 62°; hydrogen bond O4-H···O9 1.93 Å", "relative_energy_kj_per_mol": 0.3}
{"conformer": "3", "shape": "C2-C3-O4-H13 175°; C2-C3-C5-N6 63°; C3-C5-N6-C7 -120°; C5-N6-C7-C8 173°; C2-C3-O10-C11 55°", "relative_energy_kj_per_mol": 14.5}
{"conformer": "4", "shape": "C2-C3-O4-H13 -28°; C2-C3-C5-N6 -60°; C3-C5-N6-C7 109°; C5-N6-C7-C8 -173°; C2-C3-O10-C11 59°", "relative_energy_kj_per_mol": 14.5}
{"conformer": "5", "shape": "C2-C3-O4-H13 171°; C2-C3-C5-N6 -174°; C3-C5-N6-C7 121°; C5-N6-C7-C8 -8°; C2-C3-O10-C11 59°", "relative_energy_kj_per_mol": 18.1}